Deprotonation enthalpies of O=C(OCF)OCCO (calculated, isolated molecules, 298.15 K, machine-learned potential, ±0.02 eV):

ion formed	atom	deprotonation enthalpy (eV)
O=C(OCF)OCC[O-]	O	15.924